**Proton affinities, calculated (gas phase, 298.15 K, ±2 kJ/mol)**

CSc1cccc(NCC(F)(F)F)c1

ion formed	atom	proton affinity (kJ/mol)
CSc1cccc([NH2+]CC(F)(F)F)c1	N	882.0
C[SH+]c1cccc(NCC(F)(F)F)c1	S	851.8

CCC(N)CC(C)=O

ion formed	atom	proton affinity (kJ/mol)
CCC([NH3+])CC(C)=O	N	957.7

C#CC(N)C(=O)NCC(C)=O

ion formed	atom	proton affinity (kJ/mol)
C#CC([NH3+])C(=O)NCC(C)=O	N	928.4
C#CC(N)C(=[OH+])NCC(C)=O	O	919.3

CC(=O)OCCCCCC(F)(F)F

ion formed	atom	proton affinity (kJ/mol)
CC(=[OH+])OCCCCCC(F)(F)F	O	849.6
CC(=O)[OH+]CCCCCC(F)(F)F	O	771.9

COCC(=O)CC(=O)O

ion formed	atom	proton affinity (kJ/mol)
COCC(=[OH+])CC(=O)O	O	855.7
COCC(=O)CC(O)=[OH+]	O	855.3
C[OH+]CC(=O)CC(=O)O	O	839.3

N#CCOC(=O)C(O)S

ion formed	atom	proton affinity (kJ/mol)
N#CCOC(=[OH+])C(O)S	O	788.2
[NH+]#CCOC(=O)C(O)S	N	767.9
N#CCOC(=O)C(O)[SH2+]	S	760.2
N#CC[OH+]C(=O)C(O)S	O	706.9

C#CCC(C)N(C)C

ion formed	atom	proton affinity (kJ/mol)
C#CCC(C)[NH+](C)C	N	978.9

COc1cc2ccc(S(C)(=O)=O)cc2o1

ion formed	atom	proton affinity (kJ/mol)
COc1cc2ccc(S(C)(=O)=[OH+])cc2o1	O	853.1
C[OH+]c1cc2ccc(S(C)(=O)=O)cc2o1	O	717.8

N#Cc1cscc1Cl

ion formed	atom	proton affinity (kJ/mol)
[NH+]#Cc1cscc1Cl	N	802.7